Proton affinities (calculated, isolated molecules, 298.15 K, from a machine-learned potential, ±0.6 kcal/mol):

O=CCCC(=O)c1ccc(C(F)(F)F)cc1

| ion formed | atom | proton affinity (kcal/mol) |
| --- | --- | --- |
| O=CCCC(=[OH+])c1ccc(C(F)(F)F)cc1 | O | 207.9 |

O=CCCC(=O)c1ccc(Cl)cc1

| ion formed | atom | proton affinity (kcal/mol) |
| --- | --- | --- |
| O=CCCC(=[OH+])c1ccc(Cl)cc1 | O | 212.3 |

O=CCCC(=O)c1ccc([N+](=O)[O-])cc1

| ion formed | atom | proton affinity (kcal/mol) |
| --- | --- | --- |
| O=CCCC(=[OH+])c1ccc([N+](=O)[O-])cc1 | O | 204.9 |